## Computed enthalpies of homolysis (isolated molecules, 298.15 K, ±3 kJ/mol)

### CC(=O)c1cccc(C(=O)NCC(C)C)c1

{"bond": "C-C", "radicals_formed": "[CH3] + CC(C)CNC(=O)c1cccc([C]=O)c1", "enthalpy_of_homolysis_kj_per_mol": 358}
{"bond": "C-C", "radicals_formed": "C[C]=O + CC(C)CNC(=O)c1c[c]ccc1", "enthalpy_of_homolysis_kj_per_mol": 411}
{"bond": "C-C", "radicals_formed": "CC(=O)c1c[c]ccc1 + CC(C)CN[C]=O", "enthalpy_of_homolysis_kj_per_mol": 425}
{"bond": "C-N", "radicals_formed": "CC(=O)c1cccc([C]=O)c1 + CC(C)C[NH]", "enthalpy_of_homolysis_kj_per_mol": 407}
{"bond": "C-N", "radicals_formed": "CC(=O)c1cccc(C([NH])=O)c1 + [CH2]C(C)C", "enthalpy_of_homolysis_kj_per_mol": 401}
{"bond": "C-C", "radicals_formed": "[CH2]NC(=O)c1cccc(C(C)=O)c1 + C[CH]C", "enthalpy_of_homolysis_kj_per_mol": 343}
{"bond": "C-C", "radicals_formed": "C[CH]CNC(=O)c1cccc(C(C)=O)c1 + [CH3]", "enthalpy_of_homolysis_kj_per_mol": 374}
{"bond": "C-H", "radicals_formed": "[CH2]C(=O)c1cccc(C(=O)NCC(C)C)c1 + [H]", "enthalpy_of_homolysis_kj_per_mol": 404}
{"bond": "C-H", "radicals_formed": "CC(=O)c1[c]ccc(C(=O)NCC(C)C)c1 + [H]", "enthalpy_of_homolysis_kj_per_mol": 469}
{"bond": "C-H", "radicals_formed": "CC(=O)c1c[c]cc(C(=O)NCC(C)C)c1 + [H]", "enthalpy_of_homolysis_kj_per_mol": 473}
{"bond": "C-H", "radicals_formed": "CC(=O)c1cc[c]c(C(=O)NCC(C)C)c1 + [H]", "enthalpy_of_homolysis_kj_per_mol": 464}
{"bond": "N-H", "radicals_formed": "CC(=O)c1cccc(C(=O)[N]CC(C)C)c1 + [H]", "enthalpy_of_homolysis_kj_per_mol": 445}
{"bond": "C-H", "radicals_formed": "CC(=O)c1cccc(C(=O)N[CH]C(C)C)c1 + [H]", "enthalpy_of_homolysis_kj_per_mol": 390}
{"bond": "C-H", "radicals_formed": "C[C](C)CNC(=O)c1cccc(C(C)=O)c1 + [H]", "enthalpy_of_homolysis_kj_per_mol": 408}
{"bond": "C-H", "radicals_formed": "[CH2]C(C)CNC(=O)c1cccc(C(C)=O)c1 + [H]", "enthalpy_of_homolysis_kj_per_mol": 426}
{"bond": "C-H", "radicals_formed": "CC(=O)c1[c]c(C(=O)NCC(C)C)ccc1 + [H]", "enthalpy_of_homolysis_kj_per_mol": 463}

### CC(=O)c1cccc(C(=O)NCC(N)=O)c1

{"bond": "C-C", "radicals_formed": "[CH3] + NC(=O)CNC(=O)c1cccc([C]=O)c1", "enthalpy_of_homolysis_kj_per_mol": 359}
{"bond": "C-C", "radicals_formed": "C[C]=O + NC(=O)CNC(=O)c1c[c]ccc1", "enthalpy_of_homolysis_kj_per_mol": 411}
{"bond": "C-C", "radicals_formed": "CC(=O)c1c[c]ccc1 + NC(=O)CN[C]=O", "enthalpy_of_homolysis_kj_per_mol": 429}
{"bond": "C-N", "radicals_formed": "CC(=O)c1cccc([C]=O)c1 + [NH]CC(N)=O", "enthalpy_of_homolysis_kj_per_mol": 403}
{"bond": "C-N", "radicals_formed": "CC(=O)c1cccc(C([NH])=O)c1 + [CH2]C(N)=O", "enthalpy_of_homolysis_kj_per_mol": 389}
{"bond": "C-C", "radicals_formed": "[CH2]NC(=O)c1cccc(C(C)=O)c1 + N[C]=O", "enthalpy_of_homolysis_kj_per_mol": 342}
{"bond": "C-N", "radicals_formed": "CC(=O)c1cccc(C(=O)NC[C]=O)c1 + [NH2]", "enthalpy_of_homolysis_kj_per_mol": 424}
{"bond": "C-H", "radicals_formed": "[CH2]C(=O)c1cccc(C(=O)NCC(N)=O)c1 + [H]", "enthalpy_of_homolysis_kj_per_mol": 404}
{"bond": "C-H", "radicals_formed": "CC(=O)c1[c]ccc(C(=O)NCC(N)=O)c1 + [H]", "enthalpy_of_homolysis_kj_per_mol": 470}
{"bond": "C-H", "radicals_formed": "CC(=O)c1c[c]cc(C(=O)NCC(N)=O)c1 + [H]", "enthalpy_of_homolysis_kj_per_mol": 474}
{"bond": "C-H", "radicals_formed": "CC(=O)c1cc[c]c(C(=O)NCC(N)=O)c1 + [H]", "enthalpy_of_homolysis_kj_per_mol": 465}
{"bond": "N-H", "radicals_formed": "CC(=O)c1cccc(C(=O)[N]CC(N)=O)c1 + [H]", "enthalpy_of_homolysis_kj_per_mol": 449}
{"bond": "C-H", "radicals_formed": "CC(=O)c1cccc(C(=O)N[CH]C(N)=O)c1 + [H]", "enthalpy_of_homolysis_kj_per_mol": 353}
{"bond": "N-H", "radicals_formed": "CC(=O)c1cccc(C(=O)NCC([NH])=O)c1 + [H]", "enthalpy_of_homolysis_kj_per_mol": 475}
{"bond": "C-H", "radicals_formed": "CC(=O)c1[c]c(C(=O)NCC(N)=O)ccc1 + [H]", "enthalpy_of_homolysis_kj_per_mol": 463}

### CC(=O)c1cccc(C(=O)NCC2CC2)c1

{"bond": "C-C", "radicals_formed": "[CH3] + O=[C]c1cccc(C(=O)NCC2CC2)c1", "enthalpy_of_homolysis_kj_per_mol": 357}
{"bond": "C-C", "radicals_formed": "C[C]=O + O=C(NCC1CC1)c1c[c]ccc1", "enthalpy_of_homolysis_kj_per_mol": 412}
{"bond": "C-C", "radicals_formed": "CC(=O)c1c[c]ccc1 + O=[C]NCC1CC1", "enthalpy_of_homolysis_kj_per_mol": 424}
{"bond": "C-N", "radicals_formed": "CC(=O)c1cccc([C]=O)c1 + [NH]CC1CC1", "enthalpy_of_homolysis_kj_per_mol": 406}
{"bond": "C-N", "radicals_formed": "CC(=O)c1cccc(C([NH])=O)c1 + [CH2]C1CC1", "enthalpy_of_homolysis_kj_per_mol": 387}
{"bond": "C-C", "radicals_formed": "[CH2]NC(=O)c1cccc(C(C)=O)c1 + [CH]1CC1", "enthalpy_of_homolysis_kj_per_mol": 386}
{"bond": "C-H", "radicals_formed": "[CH2]C(=O)c1cccc(C(=O)NCC2CC2)c1 + [H]", "enthalpy_of_homolysis_kj_per_mol": 404}
{"bond": "C-H", "radicals_formed": "CC(=O)c1[c]ccc(C(=O)NCC2CC2)c1 + [H]", "enthalpy_of_homolysis_kj_per_mol": 469}
{"bond": "C-H", "radicals_formed": "CC(=O)c1c[c]cc(C(=O)NCC2CC2)c1 + [H]", "enthalpy_of_homolysis_kj_per_mol": 473}
{"bond": "C-H", "radicals_formed": "CC(=O)c1cc[c]c(C(=O)NCC2CC2)c1 + [H]", "enthalpy_of_homolysis_kj_per_mol": 464}
{"bond": "N-H", "radicals_formed": "CC(=O)c1cccc(C(=O)[N]CC2CC2)c1 + [H]", "enthalpy_of_homolysis_kj_per_mol": 445}
{"bond": "C-H", "radicals_formed": "CC(=O)c1cccc(C(=O)N[CH]C2CC2)c1 + [H]", "enthalpy_of_homolysis_kj_per_mol": 383}
{"bond": "C-H", "radicals_formed": "CC(=O)c1cccc(C(=O)NC[C]2CC2)c1 + [H]", "enthalpy_of_homolysis_kj_per_mol": 447}
{"bond": "C-H", "radicals_formed": "CC(=O)c1cccc(C(=O)NCC2[CH]C2)c1 + [H]", "enthalpy_of_homolysis_kj_per_mol": 455}
{"bond": "C-H", "radicals_formed": "CC(=O)c1[c]c(C(=O)NCC2CC2)ccc1 + [H]", "enthalpy_of_homolysis_kj_per_mol": 462}

### CC(=O)c1cccc(C(=O)NCCN)c1

{"bond": "C-C", "radicals_formed": "[CH3] + NCCNC(=O)c1cccc([C]=O)c1", "enthalpy_of_homolysis_kj_per_mol": 356}
{"bond": "C-C", "radicals_formed": "C[C]=O + NCCNC(=O)c1c[c]ccc1", "enthalpy_of_homolysis_kj_per_mol": 411}
{"bond": "C-C", "radicals_formed": "CC(=O)c1c[c]ccc1 + NCCN[C]=O", "enthalpy_of_homolysis_kj_per_mol": 425}
{"bond": "C-N", "radicals_formed": "CC(=O)c1cccc([C]=O)c1 + [NH]CCN", "enthalpy_of_homolysis_kj_per_mol": 409}
{"bond": "C-N", "radicals_formed": "CC(=O)c1cccc(C([NH])=O)c1 + [CH2]CN", "enthalpy_of_homolysis_kj_per_mol": 407}
{"bond": "C-C", "radicals_formed": "[CH2]NC(=O)c1cccc(C(C)=O)c1 + [CH2]N", "enthalpy_of_homolysis_kj_per_mol": 325}
{"bond": "C-N", "radicals_formed": "[CH2]CNC(=O)c1cccc(C(C)=O)c1 + [NH2]", "enthalpy_of_homolysis_kj_per_mol": 369}
{"bond": "C-H", "radicals_formed": "[CH2]C(=O)c1cccc(C(=O)NCCN)c1 + [H]", "enthalpy_of_homolysis_kj_per_mol": 404}
{"bond": "C-H", "radicals_formed": "CC(=O)c1[c]ccc(C(=O)NCCN)c1 + [H]", "enthalpy_of_homolysis_kj_per_mol": 468}
{"bond": "C-H", "radicals_formed": "CC(=O)c1c[c]cc(C(=O)NCCN)c1 + [H]", "enthalpy_of_homolysis_kj_per_mol": 472}
{"bond": "C-H", "radicals_formed": "CC(=O)c1cc[c]c(C(=O)NCCN)c1 + [H]", "enthalpy_of_homolysis_kj_per_mol": 471}
{"bond": "N-H", "radicals_formed": "CC(=O)c1cccc(C(=O)[N]CCN)c1 + [H]", "enthalpy_of_homolysis_kj_per_mol": 450}
{"bond": "C-H", "radicals_formed": "CC(=O)c1cccc(C(=O)N[CH]CN)c1 + [H]", "enthalpy_of_homolysis_kj_per_mol": 384}
{"bond": "C-H", "radicals_formed": "CC(=O)c1cccc(C(=O)NC[CH]N)c1 + [H]", "enthalpy_of_homolysis_kj_per_mol": 385}
{"bond": "N-H", "radicals_formed": "CC(=O)c1cccc(C(=O)NCC[NH])c1 + [H]", "enthalpy_of_homolysis_kj_per_mol": 420}
{"bond": "C-H", "radicals_formed": "CC(=O)c1[c]c(C(=O)NCCN)ccc1 + [H]", "enthalpy_of_homolysis_kj_per_mol": 462}